Relaxed molecules: calculated positions (nm); atoms in the order of the SMILES, hydrogens last

## NCC/C(O)=C/[C@H]1CO1

Positions:
N1 -0.0566 -0.2979 -0.0053
C2 -0.0020 -0.2182 -0.1164
C3 0.0889 -0.1088 -0.0612
C4 0.0143 -0.0053 0.0178
O5 -0.0656 -0.0523 0.1175
C6 0.0259 0.1262 -0.0042
C7 -0.0472 0.2277 0.0727
C8 0.0068 0.3624 0.0918
O9 -0.0976 0.3399 -0.0028
H10 0.0148 -0.3591 0.0321
H11 -0.1325 -0.3566 -0.0367
H12 -0.0859 -0.1726 -0.1689
H13 0.0532 -0.2791 -0.1885
H14 0.1645 -0.1557 0.0027
H15 0.1414 -0.0597 -0.1431
H16 -0.0791 -0.1476 0.1013
H17 0.0920 0.1604 -0.0827
H18 -0.1167 0.1900 0.1466
H19 -0.0218 0.4198 0.1791
H20 0.1030 0.3869 0.0484

Double bond: C4=C6

Angles: N1–C2–C3 110°, C2–C3–C4 113°, C3–C4–O5 116°, C3–C4–C6 123°, O5–C4–C6 121°, C4–C6–C7 123°, C6–C7–C8 121°, C6–C7–O9 116°, C8–C7–O9 59°, C7–C8–O9 60°, C7–O9–C8 61°

## CC(=O)[C@H](O)CC(=O)CCN

Positions:
C1 0.1441 -0.1742 0.2406
C2 0.1553 -0.1398 0.0949
O3 0.1317 -0.2194 0.0067
C4 0.2022 0.0014 0.0587
O5 0.1893 0.0935 0.1648
C6 0.1335 0.0486 -0.0685
C7 -0.0161 0.0604 -0.0507
O8 -0.0666 0.0536 0.0601
C9 -0.0984 0.0824 -0.1747
C10 -0.2461 0.1034 -0.1468
N11 -0.3062 -0.0208 -0.0993
H12 0.1289 -0.2811 0.2511
H13 0.0595 -0.1205 0.2834
H14 0.2328 -0.1416 0.2947
H15 0.3095 -0.0072 0.0396
H16 0.0945 0.1050 0.1781
H17 0.1538 -0.0201 -0.1506
H18 0.1721 0.1467 -0.0972
H19 -0.0556 0.1676 -0.2282
H20 -0.0847 -0.0051 -0.2388
H21 -0.2952 0.1312 -0.2400
H22 -0.2576 0.1871 -0.0771
H23 -0.4067 -0.0119 -0.0955
H24 -0.2744 -0.0393 -0.0052

Double bonds: C2=O3, C7=O8

Angles: C1–C2–O3 123°, C1–C2–C4 118°, O3–C2–C4 120°, C2–C4–O5 113°, C2–C4–C6 110°, O5–C4–C6 113°, C4–C6–C7 112°, C6–C7–O8 121°, C6–C7–C9 117°, O8–C7–C9 122°, C7–C9–C10 114°, C9–C10–N11 110°